Computed conformers (gas phase, atoms numbered as in the SMILES, hydrogens last, machine-learned potential, ±0.4 kJ/mol):

**CC(=O)ON(C(=O)O)c1ccco1**

conformer: shape | ΔE (kJ/mol)
1: C1-C2-O4-N5 -175°; C2-O4-N5-C6 73°; O4-N5-C6-O7 6°; N5-C6-O8-H17 -178°; O4-N5-C9-C10 82° | 0.0
2: C1-C2-O4-N5 176°; C2-O4-N5-C6 -69°; O4-N5-C6-O7 -8°; N5-C6-O8-H17 179°; O4-N5-C9-C10 97° | 5.7
3: C1-C2-O4-N5 -177°; C2-O4-N5-C6 -77°; O4-N5-C6-O7 171°; N5-C6-O8-H17 -178°; O4-N5-C9-C10 -165° | 8.7
4: C1-C2-O4-N5 0°; C2-O4-N5-C6 -104°; O4-N5-C6-O7 -161°; N5-C6-O8-H17 177°; O4-N5-C9-C10 104° | 17.4
5: C1-C2-O4-N5 172°; C2-O4-N5-C6 119°; O4-N5-C6-O7 166°; N5-C6-O8-H17 9°; O4-N5-C9-C10 -132° | 23.0

**CC(=O)ON(C)C(=O)O**

1: C1-C2-O4-N5 179°; C2-O4-N5-C6 108°; O4-N5-C7-O8 -163°; N5-C7-O9-H16 175° | 0.0
2: C1-C2-O4-N5 -174°; C2-O4-N5-C6 -122°; O4-N5-C7-O8 -17°; N5-C7-O9-H16 174° | 2.1
3: C1-C2-O4-N5 169°; C2-O4-N5-C6 -144°; O4-N5-C7-O8 131°; N5-C7-O9-H16 -15°; hydrogen bond O9-H···O3 1.79 Å | 8.6
4: C1-C2-O4-N5 1°; C2-O4-N5-C6 121°; O4-N5-C7-O8 -157°; N5-C7-O9-H16 176° | 9.4
5: C1-C2-O4-N5 -1°; C2-O4-N5-C6 -129°; O4-N5-C7-O8 -25°; N5-C7-O9-H16 174° | 11.9

**CC(=O)ON(CC#N)C(=O)O**

1: C1-C2-O4-N5 176°; C2-O4-N5-C6 90°; O4-N5-C6-C7 57°; O4-N5-C9-O10 -159°; N5-C9-O11-H17 176° | 0.0
2: C1-C2-O4-N5 173°; C2-O4-N5-C6 114°; O4-N5-C6-C7 63°; O4-N5-C9-O10 21°; N5-C9-O11-H17 -176° | 4.4
3: C1-C2-O4-N5 -160°; C2-O4-N5-C6 141°; O4-N5-C6-C7 -63°; O4-N5-C9-O10 -131°; N5-C9-O11-H17 14°; hydrogen bond O11-H···O3 1.79 Å | 6.8
4: C1-C2-O4-N5 180°; C2-O4-N5-C6 127°; O4-N5-C6-C7 -65°; O4-N5-C9-O10 18°; N5-C9-O11-H17 -174° | 7.4
5: C1-C2-O4-N5 0°; C2-O4-N5-C6 120°; O4-N5-C6-C7 -76°; O4-N5-C9-O10 -156°; N5-C9-O11-H17 176° | 10.9